Calculated length of the C-C bond by substituent (isolated molecules)

| substituent | molecule | length of the C-C bond (Å) |
| --- | --- | --- |
| formyl | CCCC(=O)Nc1cccc(C=O)c1 | 1.517 |
| acetamido | CCCC(=O)Nc1cccc(NC(C)=O)c1 | 1.517 |
| carboxy | CCCC(=O)Nc1cccc(C(=O)O)c1 | 1.517 |
| methylthio | CCCC(=O)Nc1cccc(SC)c1 | 1.517 |
| tert-butyl | CCCC(=O)Nc1cccc(C(C)(C)C)c1 | 1.517 |
| methoxycarbonyl | CCCC(=O)Nc1cccc(C(=O)OC)c1 | 1.518 |
| ethyl | CCCC(=O)Nc1cccc(CC)c1 | 1.518 |
| dimethylamino | CCCC(=O)Nc1cccc(N(C)C)c1 | 1.520 |